## Proton affinities of FCOc1ccn[nH]1, calculated (isolated molecules, 298.15 K, ±1.9 kJ/mol)

ion formed	atom	proton affinity (kJ/mol)
FCOc1cc[nH+][nH]1	N	904.1
FC[OH+]c1ccn[nH]1	O	688.6